**Computed heats of reaction (isolated molecules, 298.15 K, ±2 to 4 kJ/mol)**

reaction: ΔH (kJ/mol)
COc1ccc(-c2ccnc(CCl)n2)cc1 + ClCl → COc1ccc(-c2ccnc(CCl)n2)cc1Cl + Cl: -114
COc1ccc(-c2ccnc(CCl)n2)cc1 + O → COc1ccc(-c2ccnc(CO)n2)cc1 + Cl: 10
COc1ccc(-c2ccnc(CCl)n2)cc1 + ClCl → ClCOc1ccc(-c2ccnc(CCl)n2)cc1 + Cl: -124
COc1ccc(-c2ccnc(CCl)n2)cc1 + ClCl → COc1ccc(-c2cc(Cl)nc(CCl)n2)cc1 + Cl: -129
COc1ccc(-c2ccnc(CCl)n2)cc1 + O[N+](=O)[O-] → COc1ccc(-c2ccnc(CCl)n2)c([N+](=O)[O-])c1 + O: -104
COc1ccc(-c2ccnc(CCl)n2)cc1 + ClCl → COc1ccc(-c2ccnc(C(Cl)Cl)n2)cc1 + Cl: -106
COc1ccc(-c2ccnc(CCl)n2)cc1 + O[N+](=O)[O-] → COc1ccc(-c2cc([N+](=O)[O-])nc(CCl)n2)cc1 + O: -113
COc1ccc(-c2ccnc(CCl)n2)cc1 + C → CCl + COc1ccc(-c2ccnc(C)n2)cc1: 7
OCc1cccnc1C1CC1 + ClCl → OCc1c(Cl)ccnc1C1CC1 + Cl: -122
OCc1cccnc1C1CC1 + ClCl → OCc1cccnc1C1CC1Cl + Cl: -121
OCc1cccnc1C1CC1 + [H][H] → CC(C)c1ncccc1CO: -149
OCc1cccnc1C1CC1 + [H][H] → CCCc1ncccc1CO: -145
OCc1cccnc1C1CC1 + O[N+](=O)[O-] → O=[N+]([O-])c1ccc(CO)c(C2CC2)n1 + O: -127
OCc1cccnc1C1CC1 + O[N+](=O)[O-] → O=[N+]([O-])c1cnc(C2CC2)c(CO)c1 + O: -125
OCc1cccnc1C1CC1 + C → CO + Cc1cccnc1C1CC1: 16
OCc1cccnc1C1CC1 + ClCl → OCc1cc(Cl)cnc1C1CC1 + Cl: -121
N#Cc1ccnc(F)n1 + O → NC(=O)c1ccnc(F)n1: -111
N#Cc1ccnc(F)n1 + O[N+](=O)[O-] → N#Cc1nc(F)ncc1[N+](=O)[O-] + O: -78
N#Cc1ccnc(F)n1 + O[N+](=O)[O-] → N#Cc1cc([N+](=O)[O-])nc(F)n1 + O: -93
N#Cc1ccnc(F)n1 + ClCl → N#Cc1nc(F)ncc1Cl + Cl: -104
N#Cc1ccnc(F)n1 + ClCl → N#Cc1cc(Cl)nc(F)n1 + Cl: -121
c1nsc2c1CNCC2 + ClCl → Clc1nsc2c1CNCC2 + Cl: -127
c1nsc2c1CNCC2 + ClCl → ClC1Cc2sncc2CN1 + Cl: -130
c1nsc2c1CNCC2 + O[N+](=O)[O-] → O=[N+]([O-])c1nsc2c1CNCC2 + O: -115
c1nsc2c1CNCC2 + ClCl → ClC1CNCc2cnsc21 + Cl: -125
COCN=CCO + ClCl → OCC=NCOCCl + Cl: -129
COCN=CCO + C → C=NCOC + CCO: 41
COCN=CCO → COCN=CC=O + [H][H]: 85
COCN=CCO + [H][H] → COCNCCO: -96
COCN=CCO + C → CC=NCOC + CO: 30
COCN=CCO + ClCl → COCN=CC(O)Cl + Cl: -136